A distorted molecule: calculated positions (Å) and forces (eV/Å, ±0.009); atoms in the order of the SMILES, hydrogens last

## C=C(CO/C=C/CC)P(C)C

Energy above the relaxed shape: 2.046 eV

atom	x (Å)	y (Å)	z (Å)	Fx (eV/Å)	Fy (eV/Å)	Fz (eV/Å)
C1	-1.354	-1.926	2.615	-3.123	-5.895	5.278
C2	-0.822	-1.745	1.507	3.412	1.368	-7.249
C3	-0.267	-0.355	1.133	-3.087	0.394	0.896
O4	-0.977	0.164	-0.040	0.863	0.595	0.796
C5	-0.510	1.392	-0.480	4.794	0.040	5.424
C6	0.553	2.180	0.107	-4.375	-3.384	-2.460
C7	0.933	3.439	-0.558	0.147	-0.096	-0.095
C8	2.386	3.375	-1.024	-2.156	-3.703	-0.283
P9	-0.706	-3.156	0.199	-1.722	0.749	2.156
C10	0.655	-2.619	-0.786	1.501	4.110	1.874
C11	-2.145	-2.645	-0.853	1.545	0.230	-2.467
H12	-1.471	-1.243	3.385	-0.246	1.421	1.194
H13	-1.683	-3.075	2.908	0.658	3.039	-0.682
H14	-0.437	0.322	2.026	0.062	-0.468	-0.999
H15	0.746	-0.319	0.912	2.021	-0.360	-0.422
H16	-0.972	1.657	-1.318	-1.892	1.231	-3.298
H17	1.025	1.771	0.969	0.491	0.221	0.520
H18	0.795	4.206	0.193	0.016	0.678	-0.167
H19	0.254	3.601	-1.418	0.353	0.179	0.550
H20	2.698	4.234	-1.410	1.326	3.747	-1.592
H21	3.017	3.095	-0.228	0.785	-0.418	0.889
H22	2.440	2.602	-1.835	0.157	0.544	0.794
H23	0.729	-3.271	-1.555	0.553	-1.861	-2.604
H24	1.610	-2.586	-0.198	-0.807	-0.546	-0.393
H25	0.578	-1.543	-1.142	-0.247	-1.281	0.028
H26	-2.066	-3.318	-1.772	-0.329	0.645	1.103
H27	-2.045	-1.598	-1.265	-0.130	-1.020	0.735
H28	-3.096	-2.789	-0.398	-0.572	-0.159	0.477